# Calculated bonds broken and formed (gas phase, 298.15 K, bond dissociation enthalpies in kcal/mol, from a machine-learned potential, ±0.5 kcal/mol)

CC(=O)ON=CBr + OO -> O=C(O)ON=CBr + CO
Broken: C-C in CC(=O)ON=CBr 93.6, O-O in OO 50.1
Formed: C-O in O=C(O)ON=CBr 110.3, C-O in CO 91.8
ΔH = 143.7 - 202.1 = -58.4 kcal/mol